**Calculated geometry (isolated molecules, Å, at the energy minimum)**

CO[C@H]([C@@H]1CCCCS1)[C@@](C=O)(OC#N)c1nnn(C(F)(F)F)n1, C12H14F3N5O3S

38
CO[C@H]([C@@H]1CCCCS1)[C@@](C=O)(OC#N)c1nnn(C(F)(F)F)n1 C12H14F3N5O3S
C 2.269 -1.280 0.650
O 1.334 -0.456 1.334
C 0.465 0.276 0.493
C 0.749 1.773 0.678
C -0.244 2.757 0.056
C -0.276 2.734 -1.469
C 1.067 3.109 -2.087
C 2.172 2.156 -1.664
S 2.444 2.138 0.126
C -0.951 -0.179 0.926
C -1.271 0.364 2.323
O -2.145 1.166 2.505
O -1.880 0.346 -0.047
C -3.095 -0.094 0.058
N -4.181 -0.499 0.094
C -1.026 -1.674 0.929
N -1.318 -2.413 2.028
N -1.319 -3.656 1.648
N -1.031 -3.626 0.350
C -0.973 -4.805 -0.490
F -1.939 -4.764 -1.383
F 0.187 -4.834 -1.116
F -1.103 -5.869 0.263
N -0.843 -2.414 -0.149
H 1.758 -2.008 0.015
H 2.835 -1.800 1.416
H 2.943 -0.671 0.047
H 0.581 -0.022 -0.553
H 0.794 1.947 1.756
H -1.241 2.575 0.454
H 0.055 3.753 0.389
H -0.578 1.745 -1.823
H -1.042 3.429 -1.813
H 0.989 3.097 -3.176
H 1.338 4.124 -1.788
H 1.960 1.143 -2.014
H 3.134 2.448 -2.085
H -0.620 -0.016 3.121

Rotational constants (GHz): 0.366, 0.145, 0.129

CO[C@H]([C@@H]1CCCc2oc(N(C)C)cc21)n1cnnn1, C13H19N5O2

39
CO[C@H]([C@@H]1CCCc2oc(N(C)C)cc21)n1cnnn1 C13H19N5O2
C -1.961 2.579 -1.218
O -1.889 1.259 -0.697
C -1.365 1.215 0.591
C -0.997 -0.223 0.933
C -0.628 -0.340 2.419
C 0.071 -1.657 2.746
C 1.421 -1.766 2.034
C 1.204 -1.351 0.629
O 2.126 -1.655 -0.337
C 1.635 -1.165 -1.509
N 2.389 -1.433 -2.634
C 1.821 -0.872 -3.842
C 3.815 -1.167 -2.498
C 0.432 -0.555 -1.317
C 0.155 -0.689 0.093
N -2.352 1.746 1.532
C -3.631 1.398 1.726
N -4.126 2.114 2.709
N -3.109 2.916 3.121
N -2.043 2.705 2.423
H -0.967 3.028 -1.259
H -2.367 2.496 -2.221
H -2.616 3.209 -0.613
H -0.494 1.868 0.701
H -1.884 -0.833 0.722
H -1.525 -0.234 3.031
H 0.033 0.491 2.684
H 0.210 -1.739 3.824
H -0.564 -2.490 2.436
H 2.160 -1.123 2.520
H 1.803 -2.786 2.077
H 2.411 -1.205 -4.692
H 0.800 -1.227 -3.965
H 1.813 0.226 -3.828
H 4.332 -1.598 -3.352
H 4.189 -1.632 -1.592
H 4.026 -0.091 -2.460
H -0.177 -0.078 -2.061
H -4.150 0.659 1.145

Rotational constants (GHz): 0.666, 0.197, 0.162